## Reaction energies, calculated (isolated molecules, 298.15 K, ±0.6 kcal/mol)

reaction,type,heat of reaction (kcal/mol),ΔG (kcal/mol)
CSNC(=S)NC(C)C + ClCl (chlorine) ⇌ CSNC(=S)NC(C)CCl + Cl (hydrogen chloride),chlorination of a saturated carbon,-29.1,-28.2
CSNC(=S)NO + ClCl (chlorine) ⇌ ONC(=S)NSCCl + Cl (hydrogen chloride),chlorination of a saturated carbon,-25.8,-25.1
CSNC(N)=S + ClCl (chlorine) ⇌ NC(=S)NSCCl + Cl (hydrogen chloride),chlorination of a saturated carbon,-26.0,-25.3
C[Si](C)(C)NC(N)=S + ClCl (chlorine) ⇌ C[Si](C)(CCl)NC(N)=S + Cl (hydrogen chloride),chlorination of a saturated carbon,-26.1,-25.6